Bonds broken and formed, calculated (isolated molecules, 298.15 K, bond dissociation enthalpies in kJ/mol, machine-learned potential, ±2 kJ/mol)

OOCCC1CCC1 + CCl (chloromethane) → CCCOO + ClC1CCC1 (chlorocyclobutane)
Broken: C-C in OOCCC1CCC1 380.1, C-Cl in CCl (chloromethane) 349.7
Formed: C-C in CCCOO 378.3, C-Cl in ClC1CCC1 (chlorocyclobutane) 365.0
ΔH = 729.8 - 743.3 = -13.5 kJ/mol

CCC(=O)N(C)CC=O + OO (hydrogen peroxide) → CN(CC=O)C(=O)CO + CO (methanol)
Broken: C-C in CCC(=O)N(C)CC=O 364.4, O-O in OO (hydrogen peroxide) 209.5
Formed: C-O in CN(CC=O)C(=O)CO 389.8, C-O in CO (methanol) 384.1
ΔH = 573.9 - 773.9 = -200.0 kJ/mol